**Computed enthalpies of homolysis (isolated molecules, 298.15 K, some bonds left out, machine-learned potential, ±0.4 kcal/mol)**

**CB[SiH3]**

| bond | radicals formed | enthalpy of homolysis (kcal/mol) |
| --- | --- | --- |
| B-Si | [BH]C + [SiH3] | 85.1 |
| C-H | [CH2]B[SiH3] + hydrogen atom, [H] | 93.5 |
| B-H | C[B][SiH3] + hydrogen atom, [H] | 99.7 |
| Si-H | CB[SiH2] + hydrogen atom, [H] | 80.8 |

**CBc1ccc(F)cc1**

| bond | radicals formed | enthalpy of homolysis (kcal/mol) |
| --- | --- | --- |
| C-B | methyl radical, [CH3] + [BH]c1ccc(F)cc1 | 105.3 |
| C-B | [BH]C + Fc1cc[c]cc1 | 120.4 |
| C-H | [CH2]Bc1ccc(F)cc1 + hydrogen atom, [H] | 95.1 |

**CBc1ccco1**

| bond | radicals formed | enthalpy of homolysis (kcal/mol) |
| --- | --- | --- |
| C-B | methyl radical, [CH3] + [BH]c1ccco1 | 105.6 |
| C-B | [BH]C + [c]1ccco1 | 132.1 |
| C-H | [CH2]Bc1ccco1 + hydrogen atom, [H] | 94.6 |
| C-H | CBc1[c]cco1 + hydrogen atom, [H] | 119.3 |
| C-H | CBc1c[c]co1 + hydrogen atom, [H] | 120.4 |
| C-H | CBc1cc[c]o1 + hydrogen atom, [H] | 118.3 |